Bond dissociation enthalpies (computed, isolated molecules, 298.15 K, ±2 kJ/mol):

**C=CC1(C(C)CS(=O)(=O)Nc2ncon2)CCNC1**

{"bond": "N-S", "radicals_formed": "C=CC1(C(C)C[S](=O)=O)CCNC1 + [NH]c1ncon1", "bond_dissociation_enthalpy_kj_per_mol": 274.5}
{"bond": "C-C", "radicals_formed": "C=C[C]1CCNC1 + C[CH]CS(=O)(=O)Nc1ncon1", "bond_dissociation_enthalpy_kj_per_mol": 289.9}
{"bond": "C-S", "radicals_formed": "[CH2]C(C)C1(C=C)CCNC1 + O=[S](=O)Nc1ncon1", "bond_dissociation_enthalpy_kj_per_mol": 333.1}
{"bond": "C-C", "radicals_formed": "C=CC1([CH]CS(=O)(=O)Nc2ncon2)CCNC1 + [CH3]", "bond_dissociation_enthalpy_kj_per_mol": 365.0}
{"bond": "C-H", "radicals_formed": "C=CC1(C(C)CS(=O)(=O)Nc2ncon2)[CH]NCC1 + [H]", "bond_dissociation_enthalpy_kj_per_mol": 376.7}
{"bond": "C-H", "radicals_formed": "C=CC1(C(C)CS(=O)(=O)Nc2ncon2)C[CH]NC1 + [H]", "bond_dissociation_enthalpy_kj_per_mol": 383.9}
{"bond": "N-H", "radicals_formed": "C=CC1(C(C)CS(=O)(=O)Nc2ncon2)CC[N]C1 + [H]", "bond_dissociation_enthalpy_kj_per_mol": 384.1}
{"bond": "C-C", "radicals_formed": "C=CC1([CH]C)CCNC1 + [CH2]S(=O)(=O)Nc1ncon1", "bond_dissociation_enthalpy_kj_per_mol": 384.5}
{"bond": "C-H", "radicals_formed": "C=CC1([C](C)CS(=O)(=O)Nc2ncon2)CCNC1 + [H]", "bond_dissociation_enthalpy_kj_per_mol": 395.2}
{"bond": "C-C", "radicals_formed": "[CH]=C + CC(CS(=O)(=O)Nc1ncon1)[C]1CCNC1", "bond_dissociation_enthalpy_kj_per_mol": 407.0}
{"bond": "C-H", "radicals_formed": "C=CC1(C(C)CS(=O)(=O)Nc2ncon2)[CH]CNC1 + [H]", "bond_dissociation_enthalpy_kj_per_mol": 410.2}
{"bond": "C-H", "radicals_formed": "C=CC1(C(C)[CH]S(=O)(=O)Nc2ncon2)CCNC1 + [H]", "bond_dissociation_enthalpy_kj_per_mol": 415.3}
{"bond": "C-H", "radicals_formed": "[CH2]C(CS(=O)(=O)Nc1ncon1)C1(C=C)CCNC1 + [H]", "bond_dissociation_enthalpy_kj_per_mol": 424.9}
{"bond": "N-H", "radicals_formed": "C=CC1(C(C)CS(=O)(=O)[N]c2ncon2)CCNC1 + [H]", "bond_dissociation_enthalpy_kj_per_mol": 433.0}
{"bond": "C-H", "radicals_formed": "C=[C]C1(C(C)CS(=O)(=O)Nc2ncon2)CCNC1 + [H]", "bond_dissociation_enthalpy_kj_per_mol": 444.9}
{"bond": "C-H", "radicals_formed": "[CH]=CC1(C(C)CS(=O)(=O)Nc2ncon2)CCNC1 + [H]", "bond_dissociation_enthalpy_kj_per_mol": 461.8}
{"bond": "C-N", "radicals_formed": "C=CC1(C(C)CS([NH])(=O)=O)CCNC1 + [c]1ncon1", "bond_dissociation_enthalpy_kj_per_mol": 462.9}
{"bond": "C-H", "radicals_formed": "C=CC1(C(C)CS(=O)(=O)Nc2n[c]on2)CCNC1 + [H]", "bond_dissociation_enthalpy_kj_per_mol": 499.7}

**C=CC1(C(F)(F)F)CCSC(C#N)(P(C)C)C1**

{"bond": "C-P", "radicals_formed": "C=CC1(C(F)(F)F)CCS[C](C#N)C1 + C[P]C", "bond_dissociation_enthalpy_kj_per_mol": 243.3}
{"bond": "C-P", "radicals_formed": "C=CC1(C(F)(F)F)CCSC(C#N)([P]C)C1 + [CH3]", "bond_dissociation_enthalpy_kj_per_mol": 309.0}
{"bond": "C-C", "radicals_formed": "C=C[C]1CCSC(C#N)(P(C)C)C1 + F[C](F)F", "bond_dissociation_enthalpy_kj_per_mol": 325.0}
{"bond": "C-H", "radicals_formed": "C=CC1(C(F)(F)F)C[CH]SC(C#N)(P(C)C)C1 + [H]", "bond_dissociation_enthalpy_kj_per_mol": 383.1}
{"bond": "C-C", "radicals_formed": "[CH]=C + CP(C)C1(C#N)C[C](C(F)(F)F)CCS1", "bond_dissociation_enthalpy_kj_per_mol": 394.3}
{"bond": "C-H", "radicals_formed": "C=CC1(C(F)(F)F)[CH]C(C#N)(P(C)C)SCC1 + [H]", "bond_dissociation_enthalpy_kj_per_mol": 406.2}
{"bond": "C-H", "radicals_formed": "C=CC1(C(F)(F)F)[CH]CSC(C#N)(P(C)C)C1 + [H]", "bond_dissociation_enthalpy_kj_per_mol": 408.7}
{"bond": "C-H", "radicals_formed": "[CH2]P(C)C1(C#N)CC(C=C)(C(F)(F)F)CCS1 + [H]", "bond_dissociation_enthalpy_kj_per_mol": 410.1}
{"bond": "C-C", "radicals_formed": "C=CC1(C(F)(F)F)CCS[C](P(C)C)C1 + [C]#N", "bond_dissociation_enthalpy_kj_per_mol": 434.0}
{"bond": "C-H", "radicals_formed": "C=[C]C1(C(F)(F)F)CCSC(C#N)(P(C)C)C1 + [H]", "bond_dissociation_enthalpy_kj_per_mol": 441.8}
{"bond": "C-H", "radicals_formed": "[CH]=CC1(C(F)(F)F)CCSC(C#N)(P(C)C)C1 + [H]", "bond_dissociation_enthalpy_kj_per_mol": 455.0}
{"bond": "C-F", "radicals_formed": "C=CC1([C](F)F)CCSC(C#N)(P(C)C)C1 + [F]", "bond_dissociation_enthalpy_kj_per_mol": 526.0}

**C=CC1(C(N)=O)CCC1**

{"bond": "C-C", "radicals_formed": "C=C[C]1CCC1 + N[C]=O", "bond_dissociation_enthalpy_kj_per_mol": 303.6}
{"bond": "C-C", "radicals_formed": "[CH]=C + NC(=O)[C]1CCC1", "bond_dissociation_enthalpy_kj_per_mol": 397.2}
{"bond": "C-N", "radicals_formed": "C=CC1([C]=O)CCC1 + [NH2]", "bond_dissociation_enthalpy_kj_per_mol": 412.4}
{"bond": "C-H", "radicals_formed": "C=CC1(C(N)=O)[CH]CC1 + [H]", "bond_dissociation_enthalpy_kj_per_mol": 418.0}
{"bond": "C-H", "radicals_formed": "C=CC1(C(N)=O)C[CH]C1 + [H]", "bond_dissociation_enthalpy_kj_per_mol": 420.1}
{"bond": "C-H", "radicals_formed": "C=[C]C1(C(N)=O)CCC1 + [H]", "bond_dissociation_enthalpy_kj_per_mol": 446.7}
{"bond": "C-H", "radicals_formed": "[CH]=CC1(C(N)=O)CCC1 + [H]", "bond_dissociation_enthalpy_kj_per_mol": 463.2}
{"bond": "N-H", "radicals_formed": "C=CC1(C([NH])=O)CCC1 + [H]", "bond_dissociation_enthalpy_kj_per_mol": 471.5}

**C=CC1(C)CCCN1**

{"bond": "C-C", "radicals_formed": "C=C[C]1CCCN1 + [CH3]", "bond_dissociation_enthalpy_kj_per_mol": 274.7}
{"bond": "C-H", "radicals_formed": "C=CC1(C)CC[CH]N1 + [H]", "bond_dissociation_enthalpy_kj_per_mol": 376.3}
{"bond": "C-C", "radicals_formed": "[CH]=C + C[C]1CCCN1", "bond_dissociation_enthalpy_kj_per_mol": 382.8}
{"bond": "N-H", "radicals_formed": "C=CC1(C)CCC[N]1 + [H]", "bond_dissociation_enthalpy_kj_per_mol": 387.3}
{"bond": "C-H", "radicals_formed": "C=CC1(C)[CH]CCN1 + [H]", "bond_dissociation_enthalpy_kj_per_mol": 407.5}
{"bond": "C-H", "radicals_formed": "C=CC1(C)C[CH]CN1 + [H]", "bond_dissociation_enthalpy_kj_per_mol": 408.7}
{"bond": "C-H", "radicals_formed": "[CH2]C1(C=C)CCCN1 + [H]", "bond_dissociation_enthalpy_kj_per_mol": 427.6}
{"bond": "C-H", "radicals_formed": "C=[C]C1(C)CCCN1 + [H]", "bond_dissociation_enthalpy_kj_per_mol": 446.7}
{"bond": "C-H", "radicals_formed": "[CH]=CC1(C)CCCN1 + [H]", "bond_dissociation_enthalpy_kj_per_mol": 462.2}

**C=CC1(C)CCCSC1**

{"bond": "C-C", "radicals_formed": "C=C[C]1CCCSC1 + [CH3]", "bond_dissociation_enthalpy_kj_per_mol": 305.3}
{"bond": "C-H", "radicals_formed": "C=CC1(C)CC[CH]SC1 + [H]", "bond_dissociation_enthalpy_kj_per_mol": 389.8}
{"bond": "C-H", "radicals_formed": "C=CC1(C)[CH]SCCC1 + [H]", "bond_dissociation_enthalpy_kj_per_mol": 391.9}
{"bond": "C-C", "radicals_formed": "[CH]=C + C[C]1CCCSC1", "bond_dissociation_enthalpy_kj_per_mol": 401.9}
{"bond": "C-H", "radicals_formed": "C=CC1(C)C[CH]CSC1 + [H]", "bond_dissociation_enthalpy_kj_per_mol": 408.0}
{"bond": "C-H", "radicals_formed": "C=CC1(C)[CH]CCSC1 + [H]", "bond_dissociation_enthalpy_kj_per_mol": 415.6}
{"bond": "C-H", "radicals_formed": "[CH2]C1(C=C)CCCSC1 + [H]", "bond_dissociation_enthalpy_kj_per_mol": 426.3}
{"bond": "C-H", "radicals_formed": "C=[C]C1(C)CCCSC1 + [H]", "bond_dissociation_enthalpy_kj_per_mol": 450.2}
{"bond": "C-H", "radicals_formed": "[CH]=CC1(C)CCCSC1 + [H]", "bond_dissociation_enthalpy_kj_per_mol": 462.9}